# Conformers (calculated, gas phase, atoms numbered as in the SMILES, hydrogens last, from a machine-learned potential, ±0.4 kJ/mol)

## Cc1cccc(CC[N+](=O)[O-])c1

conformer: shape | ΔE (kJ/mol)
1: C5-C6-C7-C8 86°; C6-C7-C8-N9 63°; C7-C8-N9-O10 56° | 0.00
2: C5-C6-C7-C8 93°; C6-C7-C8-N9 -62°; C7-C8-N9-O10 124° | 0.70
3: C5-C6-C7-C8 89°; C6-C7-C8-N9 -180°; C7-C8-N9-O10 90° | 1.57
4: C5-C6-C7-C8 88°; C6-C7-C8-N9 179°; C7-C8-N9-O10 -100° | 1.61

## ClCCc1cccc(Cc2ccccc2)c1

1: Cl1-C2-C3-C4 -180°; C2-C3-C4-C5 -92°; C7-C8-C9-C10 109°; C8-C9-C10-C11 109° | 0.00
2: Cl1-C2-C3-C4 -180°; C2-C3-C4-C5 90°; C7-C8-C9-C10 119°; C8-C9-C10-C11 117° | 0.21
3: Cl1-C2-C3-C4 179°; C2-C3-C4-C5 87°; C7-C8-C9-C10 62°; C8-C9-C10-C11 -133° | 0.59
4: Cl1-C2-C3-C4 -180°; C2-C3-C4-C5 89°; C7-C8-C9-C10 105°; C8-C9-C10-C11 105° | 0.98
5: Cl1-C2-C3-C4 180°; C2-C3-C4-C5 86°; C7-C8-C9-C10 -11°; C8-C9-C10-C11 -81° | 1.46

## FC(F)(F)CCc1cccc(-c2ccccc2)c1

1: F1-C2-C5-C6 -60°; C2-C5-C6-C7 -180°; C5-C6-C7-C8 87°; C10-C11-C12-C13 -39° | 0.00
2: F1-C2-C5-C6 -61°; C2-C5-C6-C7 179°; C5-C6-C7-C8 -99°; C10-C11-C12-C13 38° | 0.21
3: F1-C2-C5-C6 60°; C2-C5-C6-C7 180°; C5-C6-C7-C8 93°; C10-C11-C12-C13 38° | 0.24
4: F1-C2-C5-C6 -59°; C2-C5-C6-C7 179°; C5-C6-C7-C8 -76°; C10-C11-C12-C13 142° | 0.53
5: F1-C2-C5-C6 66°; C2-C5-C6-C7 -70°; C5-C6-C7-C8 -73°; C10-C11-C12-C13 142° | 4.66

## FC(F)(F)CCc1cccc(C2CC2)c1

1: F1-C2-C5-C6 -180°; C2-C5-C6-C7 179°; C5-C6-C7-C8 90°; C10-C11-C12-C13 -35° | 0.00
2: F1-C2-C5-C6 -60°; C2-C5-C6-C7 180°; C5-C6-C7-C8 -90°; C10-C11-C12-C13 -145° | 0.05
3: F1-C2-C5-C6 -60°; C2-C5-C6-C7 180°; C5-C6-C7-C8 90°; C10-C11-C12-C13 -55° | 4.21
4: F1-C2-C5-C6 -60°; C2-C5-C6-C7 -180°; C5-C6-C7-C8 90°; C10-C11-C12-C13 55° | 4.22
5: F1-C2-C5-C6 67°; C2-C5-C6-C7 -70°; C5-C6-C7-C8 -72°; C10-C11-C12-C13 -146° | 4.86